# Effects of one substituent (computed, isolated molecules, 298.15 K, machine-learned potential, ±0.02 eV)

## Bond dissociation enthalpy

substituent: molecule | product | bond dissociation enthalpy (eV)
methoxy: COc1cccc(N)n1 | COc1c[c]cc(N)n1 + [H] | 4.870
nitro: Nc1cccc([N+](=O)[O-])n1 | Nc1c[c]cc([N+](=O)[O-])n1 + [H] | 4.904
vinyl: C=Cc1cccc(N)n1 | C=Cc1c[c]cc(N)n1 + [H] | 4.861
amino: Nc1cccc(N)n1 | Nc1c[c]cc(N)n1 + [H] | 4.860
cyclopropyl: Nc1cccc(C2CC2)n1 | Nc1c[c]cc(C2CC2)n1 + [H] | 4.777
phenyl: Nc1cccc(-c2ccccc2)n1 | Nc1c[c]cc(-c2ccccc2)n1 + [H] | 4.860
trifluoromethyl: Nc1cccc(C(F)(F)F)n1 | Nc1c[c]cc(C(F)(F)F)n1 + [H] | 4.889
carbamoyl: NC(=O)c1cccc(N)n1 | NC(=O)c1c[c]cc(N)n1 + [H] | 4.871
benzyl: Nc1cccc(Cc2ccccc2)n1 | Nc1c[c]cc(Cc2ccccc2)n1 + [H] | 4.843
carboxy: Nc1cccc(C(=O)O)n1 | Nc1c[c]cc(C(=O)O)n1 + [H] | 4.887
methoxycarbonyl: COC(=O)c1cccc(N)n1 | COC(=O)c1c[c]cc(N)n1 + [H] | 4.874
formyl: Nc1cccc(C=O)n1 | Nc1c[c]cc(C=O)n1 + [H] | 4.870

cyano: C#CC(C)CCC#N | C#C[CH]CCC#N + [CH3] | 3.432
H: C#CC(C)CC | C#C[CH]CC + [CH3] | 3.408
hydroxymethyl: C#CC(C)CCCO | C#C[CH]CCCO + [CH3] | 3.363
methylsulfonyl: C#CC(C)CCS(C)(=O)=O | C#C[CH]CCS(C)(=O)=O + [CH3] | 3.404
ethynyl: C#CCCC(C)C#C | C#C[CH]CCC#C + [CH3] | 3.408
bromo: C#CC(C)CCBr | C#C[CH]CCBr + [CH3] | 3.440
mercapto: C#CC(C)CCS | C#C[CH]CCS + [CH3] | 3.418
benzyl: C#CC(C)CCCc1ccccc1 | C#C[CH]CCCc1ccccc1 + [CH3] | 3.383
isopropyl: C#CC(C)CCC(C)C | C#C[CH]CCC(C)C + [CH3] | 3.383
dimethylamino: C#CC(C)CCN(C)C | C#C[CH]CCN(C)C + [CH3] | 3.373
methylthio: C#CC(C)CCSC | C#C[CH]CCSC + [CH3] | 3.421
vinyl: C#CC(C)CCC=C | C#C[CH]CCC=C + [CH3] | 3.427

## Proton affinity

substituent: molecule | product | proton affinity (eV)
acetyl: CC(=O)c1cncc(F)c1 | CC(=O)c1c[nH+]cc(F)c1 | 9.251
methoxycarbonyl: COC(=O)c1cncc(F)c1 | COC(=O)c1c[nH+]cc(F)c1 | 9.309
benzyl: Fc1cncc(Cc2ccccc2)c1 | Fc1c[nH+]cc(Cc2ccccc2)c1 | 9.634
isopropyl: CC(C)c1cncc(F)c1 | CC(C)c1c[nH+]cc(F)c1 | 9.581
vinyl: C=Cc1cncc(F)c1 | C=Cc1c[nH+]cc(F)c1 | 9.464
cyclopropyl: Fc1cncc(C2CC2)c1 | Fc1c[nH+]cc(C2CC2)c1 | 9.598
ethynyl: C#Cc1cncc(F)c1 | C#Cc1c[nH+]cc(F)c1 | 9.292
aminomethyl: NCc1cncc(F)c1 | NCc1c[nH+]cc(F)c1 | 9.635
formyl: O=Cc1cncc(F)c1 | O=Cc1c[nH+]cc(F)c1 | 9.128
hydroxymethyl: OCc1cncc(F)c1 | OCc1c[nH+]cc(F)c1 | 9.564
amino: Nc1cncc(F)c1 | Nc1c[nH+]cc(F)c1 | 9.633
methyl: Cc1cncc(F)c1 | Cc1c[nH+]cc(F)c1 | 9.504